A distorted molecule: calculated forces (hartree/bohr, ±0.00018) and positions (bohr); atoms in the order of the SMILES, hydrogens last

# COP(=O)(OC)OCC(F)(F)F

Energy above the relaxed shape: 0.2927 hartree

atom Fx Fy Fz x y z
C1 0.0594 -0.0266 0.0899 -1.185 1.727 4.264
O2 -0.1753 0.1291 0.2024 -2.002 0.188 2.322
P3 0.1357 -0.2441 -0.1921 -0.748 -0.931 0.413
O4 -0.0419 0.0418 -0.0162 1.336 -2.777 1.089
O5 0.1261 0.2231 -0.0805 -3.182 -2.508 -1.226
C6 -0.1871 -0.2313 0.1459 -3.680 -4.559 -0.442
O7 0.0530 0.0364 -0.0850 -0.026 1.139 -1.380
C8 -0.0378 0.1259 0.1295 2.360 0.951 -3.042
C9 -0.0213 -0.0679 -0.0838 3.683 3.666 -2.355
F10 0.0434 -0.0229 0.0044 2.105 5.584 -3.155
F11 -0.0554 0.0277 0.0327 6.090 3.438 -3.713
F12 0.0210 0.0169 0.0412 4.010 3.854 -0.008
H13 -0.0589 0.0145 0.0108 0.818 0.681 4.875
H14 0.0031 0.0490 -0.0351 -0.153 3.276 3.714
H15 0.0242 -0.0363 -0.0485 -2.528 2.444 5.955
H16 0.0476 0.0560 0.0146 -5.277 -6.116 -1.540
H17 0.0353 0.0046 -0.0124 -2.612 -5.916 0.640
H18 0.0183 -0.0264 -0.0372 -5.138 -4.021 1.574
H19 -0.0404 0.0010 -0.1218 2.230 0.944 -4.848
H20 0.0510 -0.0703 0.0410 3.471 -0.457 -2.569